Calculated conformers (gas phase, atoms numbered as in the SMILES, hydrogens last, ±0.1 kcal/mol):

**CC(=O)C(=O)CC(=O)OC(F)(F)F**

conformer	shape	relative energy (kcal/mol)
1	C1-C2-C4-O5 -17°; C2-C4-C6-C7 -63°; C4-C6-C7-O8 -14°; C6-C7-O9-C10 178°; C7-O9-C10-F11 -61°	0.00
2	C1-C2-C4-O5 -15°; C2-C4-C6-C7 -60°; C4-C6-C7-O8 -19°; C6-C7-O9-C10 179°; C7-O9-C10-F11 -61°	0.01
3	C1-C2-C4-O5 1°; C2-C4-C6-C7 -178°; C4-C6-C7-O8 -101°; C6-C7-O9-C10 -176°; C7-O9-C10-F11 -63°	0.66

18
CC(=O)C(=O)CC(=O)OC(F)(F)F conformer 1, 0.00 kcal/mol
C 0.3425 -2.4782 -1.9827
C 0.5988 -1.1183 -1.4217
O 1.6446 -0.7490 -0.9380
C -0.5563 -0.1111 -1.4937
O -1.4967 -0.2947 -2.2260
C -0.3997 1.1234 -0.6344
C -0.3429 0.7261 0.8116
O -0.6345 -0.3391 1.2592
O 0.0751 1.7966 1.5703
C 0.1563 1.6276 2.9322
F -1.0176 1.3299 3.4607
F 1.0259 0.6909 3.2602
F 0.5639 2.7805 3.4274
H 1.2564 -3.0618 -1.9594
H -0.4304 -2.9638 -1.3863
H -0.0460 -2.3959 -2.9958
H -1.2534 1.7798 -0.7930
H 0.5139 1.6572 -0.8905

18
CC(=O)C(=O)CC(=O)OC(F)(F)F conformer 2, 0.01 kcal/mol
C 0.8748 -0.1592 -3.0547
C 1.0077 -0.0329 -1.5730
O 1.5473 -0.8398 -0.8499
C 0.4353 1.2375 -0.9301
O 0.1563 2.2015 -1.5988
C 0.3105 1.2032 0.5770
C -0.6042 0.0852 0.9839
O -1.3938 -0.4636 0.2801
O -0.4253 -0.2018 2.3186
C -1.2069 -1.1857 2.8759
F -2.4923 -0.8844 2.8159
F -0.8505 -1.2713 4.1432
F -1.0119 -2.3555 2.2981
H 1.4031 -1.0432 -3.3947
H -0.1831 -0.2314 -3.3087
H 1.2554 0.7371 -3.5407
H 1.2852 1.0559 1.0386
H -0.1073 2.1483 0.9193

18
CC(=O)C(=O)CC(=O)OC(F)(F)F conformer 3, 0.66 kcal/mol
C 2.6734 -1.3211 1.5887
C 1.1824 -1.3473 1.4810
O 0.4631 -2.1768 1.9881
C 0.5385 -0.2232 0.6563
O 1.2195 0.6179 0.1238
C -0.9744 -0.2539 0.5845
C -1.4752 0.8663 -0.2752
O -1.9330 1.8991 0.0949
O -1.3133 0.5205 -1.6037
C -1.6321 1.4552 -2.5561
F -2.9160 1.7699 -2.5263
F -1.3600 0.9059 -3.7258
F -0.9176 2.5569 -2.4267
H 3.1121 -1.3932 0.5943
H 2.9953 -0.3658 2.0010
H 3.0068 -2.1422 2.2136
H -1.2904 -1.2221 0.1990
H -1.3791 -0.1459 1.5886

**CC(=O)C(=O)CC(=O)[Si](C)(C)C**

conformer	shape	relative energy (kcal/mol)
1	C1-C2-C4-O5 4°; C2-C4-C6-C7 57°; C4-C6-C7-O8 51°; C6-C7-Si9-C10 7°	0.00
2	C1-C2-C4-O5 18°; C2-C4-C6-C7 62°; C4-C6-C7-O8 19°; C6-C7-Si9-C10 69°	0.20
3	C1-C2-C4-O5 25°; C2-C4-C6-C7 68°; C4-C6-C7-O8 1°; C6-C7-Si9-C10 42°	0.31
4	C1-C2-C4-O5 5°; C2-C4-C6-C7 178°; C4-C6-C7-O8 -117°; C6-C7-Si9-C10 -115°	1.31
5	C1-C2-C4-O5 11°; C2-C4-C6-C7 -75°; C4-C6-C7-O8 143°; C6-C7-Si9-C10 -171°	2.05

**CC(=O)C(=O)CC(=O)c1ccc([N+](=O)[O-])cc1**

conformer	shape	relative energy (kcal/mol)
1	C1-C2-C4-O5 -22°; C2-C4-C6-C7 -67°; C4-C6-C7-O8 -4°; C6-C7-C9-C10 1°; C11-C12-N13-O14 180°	0.00
2	C1-C2-C4-O5 -18°; C2-C4-C6-C7 -66°; C4-C6-C7-O8 -9°; C6-C7-C9-C10 -179°; C11-C12-N13-O14 -179°	0.04
3	C1-C2-C4-O5 -12°; C2-C4-C6-C7 -58°; C4-C6-C7-O8 -38°; C6-C7-C9-C10 -28°; C11-C12-N13-O14 177°	0.96